## Conformers, calculated (isolated molecules, atoms numbered as in the SMILES, hydrogens last, machine-learned potential, ±0.4 kJ/mol)

### C#C[C@H]1C[C@@H](NO)C[C@H]2C[C@H](S)CO[C@@H]2C1

{"conformer": "1", "shape": "C4-C5-N6-O7 -162°; C5-N6-O7-H23 -127°; C10-C11-S12-H30 -83°; C8 on C9 equatorial; S12 on C11 axial; C16 on C15 equatorial", "delta_e_kj_per_mol": 0.0}
{"conformer": "2", "shape": "C4-C5-N6-O7 -161°; C5-N6-O7-H23 -127°; C10-C11-S12-H30 71°; C8 on C9 equatorial; S12 on C11 axial; C16 on C15 equatorial", "delta_e_kj_per_mol": 4.4}
{"conformer": "3", "shape": "C4-C5-N6-O7 75°; C5-N6-O7-H23 -125°; C10-C11-S12-H30 73°; C8 on C9 equatorial; S12 on C11 axial; C16 on C15 equatorial", "delta_e_kj_per_mol": 8.1}
{"conformer": "4", "shape": "C4-C5-N6-O7 -55°; C5-N6-O7-H23 -124°; C10-C11-S12-H30 -175°; C8 on C9 equatorial; S12 on C11 axial; C16 on C15 equatorial", "delta_e_kj_per_mol": 11.1}

### CC(=O)[C@](N)(C#N)C[C@@H]1CO1

{"conformer": "1", "shape": "C1-C2-C4-N5 -175°; C2-C4-N5-H15 -146°; C2-C4-C8-C9 -59°; C4-C8-C9-C10 156°", "delta_e_kj_per_mol": 0.0}
{"conformer": "2", "shape": "C1-C2-C4-N5 48°; C2-C4-N5-H15 -78°; C2-C4-C8-C9 171°; C4-C8-C9-C10 139°; hydrogen bond N5-H···O11 2.13 Å", "delta_e_kj_per_mol": 2.1}
{"conformer": "3", "shape": "C1-C2-C4-N5 151°; C2-C4-N5-H15 151°; C2-C4-C8-C9 176°; C4-C8-C9-C10 141°; hydrogen bond N5-H···O11 2.21 Å", "delta_e_kj_per_mol": 3.5}
{"conformer": "4", "shape": "C1-C2-C4-N5 -22°; C2-C4-N5-H15 -80°; C2-C4-C8-C9 172°; C4-C8-C9-C10 141°; hydrogen bond N5-H···O11 2.15 Å", "delta_e_kj_per_mol": 4.9}
{"conformer": "5", "shape": "C1-C2-C4-N5 78°; C2-C4-N5-H15 68°; C2-C4-C8-C9 -179°; C4-C8-C9-C10 143°", "delta_e_kj_per_mol": 6.5}

### CC(=O)Nc1cn([Si](C)(C)C)cn1

{"conformer": "1", "shape": "C1-C2-N4-C5 178°; C2-N4-C5-C6 1°; C6-N7-Si8-C9 -178°", "delta_e_kj_per_mol": 0.0}
{"conformer": "2", "shape": "C1-C2-N4-C5 -1°; C2-N4-C5-C6 1°; C6-N7-Si8-C9 -120°", "delta_e_kj_per_mol": 20.4}
{"conformer": "3", "shape": "C1-C2-N4-C5 0°; C2-N4-C5-C6 -180°; C6-N7-Si8-C9 180°", "delta_e_kj_per_mol": 23.2}

### N[C@H](CO)C(=O)OCC1CC1

{"conformer": "1", "shape": "H12-N1-C2-C3 -156°; N1-C2-C3-O4 54°; C2-C3-O4-H17 -43°; N1-C2-C5-O6 13°; C2-C5-O7-C8 -176°; hydrogen bond O4-H···N1 2.20 Å", "delta_e_kj_per_mol": 0.0}
{"conformer": "2", "shape": "H12-N1-C2-C3 65°; N1-C2-C3-O4 179°; C2-C3-O4-H17 69°; N1-C2-C5-O6 114°; C2-C5-O7-C8 175°; hydrogen bond O4-H···O6 2.16 Å", "delta_e_kj_per_mol": 7.5}